Calculated bond lengths and angles (isolated molecules, atoms numbered as in the SMILES, hydrogens last)

NC(=O)/C(=C\c1nc[nH]n1)c1cc2cnnnc2cn1

| bond | length (Å) |
| --- | --- |
| N1-C2 | 1.354 |
| C2=O3 | 1.221 |
| C2-C4 | 1.508 |
| C4=C5 | 1.347 |
| C5-C6 | 1.457 |
| C6:N7 | 1.369 |
| N7:C8 | 1.316 |
| C8:N9 | 1.340 |
| N9:N10 | 1.345 |
| C4-C11 | 1.489 |
| C11:C12 | 1.381 |
| C12:C13 | 1.407 |
| C13:C14 | 1.414 |
| C14:N15 | 1.308 |
| N15:N16 | 1.375 |
| N16:N17 | 1.286 |
| N17:C18 | 1.365 |
| C18:C19 | 1.415 |
| C19:N20 | 1.306 |
| N10:C6 | 1.329 |
| N20:C11 | 1.370 |
| C18:C13 | 1.390 |
| N1-H21 | 1.007 |
| N1-H22 | 1.011 |
| C5-H23 | 1.081 |
| C8-H24 | 1.076 |
| N9-H25 | 1.004 |
| C12-H26 | 1.079 |
| C14-H27 | 1.083 |
| C19-H28 | 1.083 |

| angle | value (degrees) |
| --- | --- |
| N1-C2-O3 | 122.8 |
| N1-C2-C4 | 117.2 |
| O3-C2-C4 | 119.9 |
| C2-C4-C5 | 125.7 |
| C2-C4-C11 | 116.2 |
| C5-C4-C11 | 117.9 |
| C4-C5-C6 | 130.9 |
| C5-C6-N7 | 127.2 |
| C5-C6-N10 | 118.9 |
| N7-C6-N10 | 113.7 |
| C6-N7-C8 | 103.4 |
| N7-C8-N9 | 109.8 |
| C8-N9-N10 | 110.6 |
| N9-N10-C6 | 102.5 |

CO[C@H]1CCCC[C@H](S)[C@H]1/C=N/[C@H]1CCCOC1

| bond | length (Å) |
| --- | --- |
| C1-O2 | 1.410 |
| O2-C3 | 1.420 |
| C3-C4 | 1.549 |
| C4-C5 | 1.527 |
| C5-C6 | 1.535 |
| C6-C7 | 1.526 |
| C7-C8 | 1.525 |
| C8-S9 | 1.828 |
| C8-C10 | 1.534 |
| C10-C11 | 1.505 |
| C11=N12 | 1.266 |
| N12-C13 | 1.450 |
| C13-C14 | 1.524 |
| C14-C15 | 1.525 |
| C15-C16 | 1.518 |
| C16-O17 | 1.417 |
| O17-C18 | 1.413 |
| C10-C3 | 1.531 |
| C18-C13 | 1.525 |
| C1-H19 | 1.086 |
| C1-H20 | 1.095 |
| C1-H21 | 1.093 |
| C3-H22 | 1.100 |
| C4-H23 | 1.092 |
| C4-H24 | 1.091 |
| C5-H25 | 1.091 |
| C5-H26 | 1.091 |
| C6-H27 | 1.092 |
| C6-H28 | 1.091 |
| C7-H29 | 1.091 |
| C7-H30 | 1.091 |
| C8-H31 | 1.088 |
| S9-H32 | 1.338 |
| C10-H33 | 1.094 |
| C11-H34 | 1.099 |
| C13-H35 | 1.099 |
| C14-H36 | 1.091 |
| C14-H37 | 1.094 |
| C15-H38 | 1.092 |
| C15-H39 | 1.091 |
| C16-H40 | 1.098 |
| C16-H41 | 1.088 |
| C18-H42 | 1.088 |
| C18-H43 | 1.097 |

| angle | value (degrees) |
| --- | --- |
| C1-O2-C3 | 112.7 |
| O2-C3-C4 | 112.5 |
| O2-C3-C10 | 106.8 |
| C4-C3-C10 | 115.6 |
| C3-C4-C5 | 115.7 |
| C4-C5-C6 | 113.3 |
| C5-C6-C7 | 114.4 |
| C6-C7-C8 | 116.3 |
| C7-C8-S9 | 108.4 |
| C7-C8-C10 | 114.8 |
| S9-C8-C10 | 110.9 |
| C8-C10-C11 | 112.0 |
| C8-C10-C3 | 115.5 |
| C11-C10-C3 | 108.0 |

CO[C@H]1CCCC[C@H](S)[C@H]1/C=N\[C@@H]1CCCOC1

| bond | length (Å) |
| --- | --- |
| C1-O2 | 1.411 |
| O2-C3 | 1.417 |
| C3-C4 | 1.532 |
| C4-C5 | 1.530 |
| C5-C6 | 1.530 |
| C6-C7 | 1.528 |
| C7-C8 | 1.530 |
| C8-S9 | 1.829 |
| C8-C10 | 1.533 |
| C10-C11 | 1.511 |
| C11=N12 | 1.272 |
| N12-C13 | 1.456 |
| C13-C14 | 1.526 |
| C14-C15 | 1.525 |
| C15-C16 | 1.519 |
| C16-O17 | 1.416 |
| O17-C18 | 1.414 |
| C10-C3 | 1.537 |
| C18-C13 | 1.524 |
| C1-H19 | 1.094 |
| C1-H20 | 1.086 |
| C1-H21 | 1.093 |
| C3-H22 | 1.099 |
| C4-H23 | 1.092 |
| C4-H24 | 1.092 |
| C5-H25 | 1.092 |
| C5-H26 | 1.091 |
| C6-H27 | 1.090 |
| C6-H28 | 1.091 |
| C7-H29 | 1.091 |
| C7-H30 | 1.094 |
| C8-H31 | 1.091 |
| S9-H32 | 1.339 |
| C10-H33 | 1.091 |
| C11-H34 | 1.090 |
| C13-H35 | 1.095 |
| C14-H36 | 1.094 |
| C14-H37 | 1.092 |
| C15-H38 | 1.092 |
| C15-H39 | 1.091 |
| C16-H40 | 1.088 |
| C16-H41 | 1.098 |
| C18-H42 | 1.088 |
| C18-H43 | 1.097 |

| angle | value (degrees) |
| --- | --- |
| C1-O2-C3 | 112.6 |
| O2-C3-C4 | 113.0 |
| O2-C3-C10 | 108.3 |
| C4-C3-C10 | 113.6 |
| C3-C4-C5 | 115.9 |
| C4-C5-C6 | 116.2 |
| C5-C6-C7 | 115.4 |
| C6-C7-C8 | 113.2 |
| C7-C8-S9 | 105.4 |
| C7-C8-C10 | 115.4 |
| S9-C8-C10 | 110.5 |
| C8-C10-C11 | 109.4 |
| C8-C10-C3 | 115.1 |
| C11-C10-C3 | 107.7 |

CO[C@H]1CCCC[C@H](S)[C@@H]1/C=N\[C@@H]1CCCOC1

| bond | length (Å) |
| --- | --- |
| C1-O2 | 1.410 |
| O2-C3 | 1.424 |
| C3-C4 | 1.524 |
| C4-C5 | 1.528 |
| C5-C6 | 1.533 |
| C6-C7 | 1.530 |
| C7-C8 | 1.530 |
| C8-S9 | 1.832 |
| C8-C10 | 1.538 |
| C10-C11 | 1.513 |
| C11=N12 | 1.272 |
| N12-C13 | 1.455 |
| C13-C14 | 1.522 |
| C14-C15 | 1.525 |
| C15-C16 | 1.518 |
| C16-O17 | 1.418 |
| O17-C18 | 1.413 |
| C10-C3 | 1.523 |
| C18-C13 | 1.527 |
| C1-H19 | 1.094 |
| C1-H20 | 1.093 |
| C1-H21 | 1.086 |
| C3-H22 | 1.099 |
| C4-H23 | 1.091 |
| C4-H24 | 1.093 |
| C5-H25 | 1.090 |
| C5-H26 | 1.092 |
| C6-H27 | 1.092 |
| C6-H28 | 1.091 |
| C7-H29 | 1.091 |
| C7-H30 | 1.093 |
| C8-H31 | 1.090 |
| S9-H32 | 1.338 |
| C10-H33 | 1.094 |
| C11-H34 | 1.091 |
| C13-H35 | 1.096 |
| C14-H36 | 1.091 |
| C14-H37 | 1.093 |
| C15-H38 | 1.091 |
| C15-H39 | 1.092 |
| C16-H40 | 1.088 |
| C16-H41 | 1.098 |
| C18-H42 | 1.089 |
| C18-H43 | 1.097 |

| angle | value (degrees) |
| --- | --- |
| C1-O2-C3 | 113.4 |
| O2-C3-C4 | 110.8 |
| O2-C3-C10 | 104.0 |
| C4-C3-C10 | 115.3 |
| C3-C4-C5 | 113.0 |
| C4-C5-C6 | 115.4 |
| C5-C6-C7 | 116.6 |
| C6-C7-C8 | 117.6 |
| C7-C8-S9 | 109.4 |
| C7-C8-C10 | 113.6 |
| S9-C8-C10 | 114.5 |
| C8-C10-C11 | 109.9 |
| C8-C10-C3 | 117.0 |
| C11-C10-C3 | 108.2 |

COCC(=O)OC(=O)CCc1ccccc1

| bond | length (Å) |
| --- | --- |
| C1-O2 | 1.417 |
| O2-C3 | 1.402 |
| C3-C4 | 1.514 |
| C4=O5 | 1.190 |
| C4-O6 | 1.378 |
| O6-C7 | 1.376 |
| C7=O8 | 1.197 |
| C7-C9 | 1.498 |
| C9-C10 | 1.525 |
| C10-C11 | 1.507 |
| C11:C12 | 1.393 |
| C12:C13 | 1.392 |
| C13:C14 | 1.390 |
| C14:C15 | 1.392 |
| C15:C16 | 1.390 |
| C16:C11 | 1.396 |
| C1-H17 | 1.086 |
| C1-H18 | 1.093 |
| C1-H19 | 1.093 |
| C3-H20 | 1.092 |
| C3-H21 | 1.094 |
| C9-H22 | 1.092 |
| C9-H23 | 1.091 |
| C10-H24 | 1.091 |
| C10-H25 | 1.089 |
| C12-H26 | 1.081 |
| C13-H27 | 1.081 |
| C14-H28 | 1.081 |
| C15-H29 | 1.081 |
| C16-H30 | 1.083 |

| angle | value (degrees) |
| --- | --- |
| C1-O2-C3 | 112.0 |
| O2-C3-C4 | 109.8 |
| C3-C4-O5 | 124.3 |
| C3-C4-O6 | 115.3 |
| O5-C4-O6 | 120.3 |
| C4-O6-C7 | 118.2 |
| O6-C7-O8 | 122.4 |
| O6-C7-C9 | 110.5 |
| O8-C7-C9 | 127.0 |
| C7-C9-C10 | 112.8 |
| C9-C10-C11 | 113.4 |
| C10-C11-C12 | 121.2 |
| C10-C11-C16 | 120.2 |
| C12-C11-C16 | 118.6 |